Conformers (calculated, gas phase, atoms numbered as in the SMILES, hydrogens last, ±0.4 kJ/mol)

**C#Cc1ccnc(C(=O)O)n1**

conformer: shape, relative energy (kJ/mol)
1: N6-C7-C8-O9 0°; C7-C8-O10-H15 0°; hydrogen bond O10-H···N11 1.98 Å, 0.00
2: N6-C7-C8-O9 180°; C7-C8-O10-H15 0°; hydrogen bond O10-H···N6 1.98 Å, 1.13
3: N6-C7-C8-O9 0°; C7-C8-O10-H15 180°, 10.96
4: N6-C7-C8-O9 -180°; C7-C8-O10-H15 180°, 11.28

**C#Cc1ccnc(C(C)=O)n1**

1: N6-C7-C8-C9 180°, 0.00
2: N6-C7-C8-C9 0°, 1.11

**C#Cc1ccnc(C(F)(F)F)n1**

1: N6-C7-C8-F9 180°, 0.00
2: N6-C7-C8-F9 29°, 0.34

**C#Cc1ccnc(C(N)=O)n1**

1: N6-C7-C8-N9 180°; C7-C8-N9-H15 0°, 0.00
2: N6-C7-C8-N9 0°; C7-C8-N9-H15 180°, 1.44

**C#Cc1ccnc(NC(C)=O)n1**

1: N6-C7-N8-C9 180°; C7-N8-C9-C10 0°, 0.00
2: N6-C7-N8-C9 0°; C7-N8-C9-C10 0°, 1.21
3: N6-C7-N8-C9 -12°; C7-N8-C9-C10 179°, 16.89
4: N6-C7-N8-C9 -171°; C7-N8-C9-C10 -178°, 17.81

**C#Cc1nccc(C(C)C)n1**

1: C6-C7-C8-C9 119°, 0.00
2: C6-C7-C8-C9 -62°, 3.59